## Deprotonation enthalpies (computed, isolated molecules, 298.15 K, machine-learned potential, ±0.5 kcal/mol)

### Oc1occ(Cl)c1Cl

| ion formed | atom | deprotonation enthalpy (kcal/mol) |
| --- | --- | --- |
| [O-]c1occ(Cl)c1Cl | O | 326.1 |

### O=C(Nc1ccccc1Cl)c1nnc([N+](=O)[O-])[nH]1

| ion formed | atom | deprotonation enthalpy (kcal/mol) |
| --- | --- | --- |
| O=C(Nc1ccccc1Cl)c1nnc([N+](=O)[O-])[n-]1 | N | 310.0 |
| O=C([N-]c1ccccc1Cl)c1nnc([N+](=O)[O-])[nH]1 | N | 329.7 |

### CC(=O)Nc1cnc([N+](=O)[O-])nc1

| ion formed | atom | deprotonation enthalpy (kcal/mol) |
| --- | --- | --- |
| CC(=O)[N-]c1cnc([N+](=O)[O-])nc1 | N | 325.1 |
| [CH2-]C(=O)Nc1cnc([N+](=O)[O-])nc1 | C | 347.6 |

### COCNc1cccc(S)c1

| ion formed | atom | deprotonation enthalpy (kcal/mol) |
| --- | --- | --- |
| COCNc1cccc([S-])c1 | S | 339.4 |
| COC[N-]c1cccc(S)c1 | N | 356.3 |

### CCC=CC[N+](=O)[O-]

| ion formed | atom | deprotonation enthalpy (kcal/mol) |
| --- | --- | --- |
| CCC=C[CH-][N+](=O)[O-] | C | 344.7 |

### CC(=O)OC(C#N)CC(C)(C)C

| ion formed | atom | deprotonation enthalpy (kcal/mol) |
| --- | --- | --- |
| [CH2-]C(=O)OC(C#N)CC(C)(C)C | C | 356.5 |
| CC(=O)O[C-](C#N)CC(C)(C)C | C | 362.5 |

### O=C1OC(O)CC1S

| ion formed | atom | deprotonation enthalpy (kcal/mol) |
| --- | --- | --- |
| O=C1OC(O)CC1[S-] | S | 330.1 |
| O=C1OC(O)C[C-]1S | C | 354.5 |

### CN(C)c1cc(S)ccc1CO

| ion formed | atom | deprotonation enthalpy (kcal/mol) |
| --- | --- | --- |
| CN(C)c1cc([S-])ccc1CO | S | 336.0 |
| CN(C)c1cc(S)ccc1C[O-] | O | 368.4 |

### CN(CCC#N)[N+](=O)[O-]

| ion formed | atom | deprotonation enthalpy (kcal/mol) |
| --- | --- | --- |
| CN(C[CH-]C#N)[N+](=O)[O-] | C | 354.3 |